Distorted molecules: calculated positions (Å) and forces (eV/Å, ±0.009); atoms in the order of the SMILES, hydrogens last

C=C[C@@H](OC/C=C\Cl)c1ccncc1

Energy above the relaxed shape: 6.677 eV

Positions:
C1 -0.299 2.169 -1.701
C2 -0.884 1.584 -0.585
C3 -0.150 0.381 -0.035
O4 -0.040 0.505 1.372
C5 1.021 1.185 1.717
C6 2.331 0.749 1.569
C7 3.410 1.070 0.838
Cl8 3.289 2.551 -0.157
C9 -0.958 -1.094 -0.270
C10 -1.040 -1.593 -1.510
C11 -2.022 -2.647 -1.502
N12 -2.510 -3.238 -0.693
C13 -2.209 -2.757 0.490
C14 -1.573 -1.733 0.801
H15 0.740 1.899 -2.099
H16 -0.662 3.035 -2.100
H17 -1.682 1.621 -0.126
H18 0.823 0.094 -0.606
H19 0.908 2.091 1.097
H20 0.842 1.751 2.706
H21 2.554 -0.262 1.946
H22 4.460 0.738 0.731
H23 -0.651 -0.872 -2.331
H24 -2.044 -2.885 -2.505
H25 -2.799 -3.214 1.290
H26 -1.336 -1.427 1.882

Forces:
C1 0.805 -2.098 2.717
C2 10.448 -2.035 -6.500
C3 -0.376 -3.810 -1.208
O4 -2.422 -3.934 -0.854
C5 -0.820 8.178 1.457
C6 4.805 -4.838 -0.341
C7 -0.599 2.453 -0.848
Cl8 0.185 -0.212 0.146
C9 2.535 4.982 0.938
C10 -0.444 2.372 0.634
C11 9.988 9.111 -17.002
N12 -7.824 -9.010 11.521
C13 -6.090 -6.441 4.271
C14 5.084 6.039 3.374
H15 -1.703 -0.009 0.977
H16 -1.274 1.980 -1.219
H17 -8.201 1.825 3.833
H18 -1.144 1.153 1.309
H19 0.816 0.537 -0.103
H20 0.361 -1.587 -0.725
H21 -0.265 0.249 0.630
H22 -1.252 -0.521 0.610
H23 -0.897 -2.132 0.832
H24 -1.418 -1.504 -2.541
H25 0.465 -0.404 0.037
H26 -0.764 -0.346 -1.945

C=CO[C@@H](O)/C=C/CC#N

Energy above the relaxed shape: 4.150 eV

Positions:
C1 0.473 -2.949 2.059
C2 0.823 -1.739 2.314
O3 0.527 -0.669 1.472
C4 0.070 -0.861 0.298
O5 -1.352 -1.260 0.227
C6 0.147 0.518 -0.407
C7 -0.770 1.024 -1.324
C8 -0.550 2.361 -1.999
C9 0.762 3.049 -1.785
N10 1.614 3.597 -1.475
H11 0.073 -3.260 0.981
H12 0.904 -3.830 2.771
H13 1.317 -1.352 3.083
H14 0.584 -1.440 -0.290
H15 -2.054 -0.626 0.785
H16 1.075 1.131 -0.161
H17 -1.522 0.587 -1.507
H18 -0.545 2.215 -3.178
H19 -1.389 3.082 -1.751

Forces:
C1 0.513 -5.776 -1.252
C2 -1.631 1.584 -3.247
O3 1.931 0.369 4.991
C4 -6.596 5.563 -1.976
O5 -1.634 1.235 1.811
C6 -0.281 1.550 -1.325
C7 12.585 5.317 4.618
C8 0.034 0.526 -2.571
C9 -13.701 -8.386 -3.380
N10 12.603 7.873 4.097
H11 0.566 0.673 2.848
H12 -1.375 2.305 -1.847
H13 1.843 1.042 3.372
H14 2.468 -4.322 -2.954
H15 3.555 -2.155 -2.071
H16 -1.241 -0.897 -0.395
H17 -10.207 -5.953 -2.634
H18 -0.489 0.180 2.284
H19 1.056 -0.730 -0.369